# Geometry (computed, gas phase, Å, at the energy minimum)

## CN(C)c1ccc([S@@](C)=O)s1, C7H11NOS2

22
CN(C)c1ccc([S@@](C)=O)s1
H 1.351 1.708 2.307
H 1.674 3.054 -0.225
S -3.044 -1.604 -0.247
O -3.620 -1.411 1.104
C -1.296 0.184 -1.448
S -0.371 -0.558 0.831
H 3.037 1.250 1.979
H 2.416 1.956 -1.405
C 0.563 0.565 -0.110
H -3.061 -3.953 -0.110
C -0.069 0.876 -1.295
N 1.784 1.013 0.346
H 3.300 2.392 0.055
H -1.708 -3.378 -1.131
H 1.814 0.001 2.174
C 2.314 2.172 -0.344
H 0.318 1.576 -2.017
H -1.953 0.292 -2.298
C -1.587 -0.639 -0.397
H -1.601 -3.270 0.657
C 1.999 0.998 1.780
C -2.261 -3.223 -0.207

Rotational constants (GHz): 2.157, 0.456, 0.414

## COC(=O)c1ccc(Br)s1, C6H5BrO2S

15
COC(=O)c1ccc(Br)s1
C -1.504 0.447 2.733
H 2.438 -0.103 -0.460
H -1.089 -0.358 3.333
C 0.093 -0.437 -2.796
H -1.076 1.392 3.056
C 0.082 0.158 1.045
H -2.585 0.467 2.810
Br -0.534 -0.698 -4.534
S -1.009 -0.225 -1.505
C 1.511 -0.176 -1.007
O 0.970 0.271 1.853
H 2.232 -0.505 -3.080
O -1.225 0.225 1.346
C 0.293 -0.068 -0.391
C 1.402 -0.390 -2.402

Rotational constants (GHz): 2.795, 0.345, 0.307

## COC(=O)c1ccc(C(=O)O)s1, C7H6O4S

18
COC(=O)c1ccc(C(=O)O)s1
O 1.851 -0.417 1.496
S -0.501 0.891 0.423
O -3.584 1.844 -1.808
C -1.664 0.857 -0.833
H 2.828 -1.968 2.471
C -0.336 -0.957 -1.358
H -3.459 3.345 -0.092
C 0.278 -0.490 -0.220
O -2.716 2.747 0.058
H -2.096 -0.351 -2.563
C -2.752 1.839 -0.938
H 3.196 -0.298 2.991
C 1.473 -1.089 0.400
H 0.026 -1.821 -1.893
H 3.859 -0.940 1.461
C 3.014 -0.948 2.143
O 2.038 -2.063 -0.029
C -1.456 -0.180 -1.711

Rotational constants (GHz): 2.338, 0.432, 0.365